**Interaction energies, computed (isolated molecules, molecules kept rigid in the shapes that they have in contact, zero with the same shapes far apart, ±0.1 kcal/mol)**

**CS (methanethiol) and C=CC=O (acrolein), S···C**

distance (Å): interaction energy (kcal/mol)
3.02: -1.8
3.22: -3.1
3.42: -3.4
3.62: -3.2
3.82: -2.8
4.12: -2.2
4.42: -1.7
4.92: -1.1
5.42: -0.7
6.42: -0.3
7.42: -0.2
9.42: -0.1

**OCCCC=S and c1ccncc1 (pyridine), H···N**

1.45: -4.0
1.65: -9.3
1.85: -10.5
2.05: -9.9
2.25: -8.6
2.55: -6.6
2.85: -4.9
3.35: -2.9
3.85: -1.8
4.85: -0.7
5.85: -0.3
7.85: -0.1

**OCS and CS (methanethiol), H···S**

2.00: -2.4
2.20: -5.0
2.40: -5.6
2.60: -5.3
2.80: -4.6
3.10: -3.5
3.40: -2.6
3.90: -1.5
4.40: -0.9
5.40: -0.4
6.40: -0.2
8.40: -0.1